Conformers (computed, gas phase, atoms numbered as in the SMILES, hydrogens last, from a machine-learned potential, ±0.4 kJ/mol)

C[S@@](=O)[C@H]1C(=O)NC(=O)[C@H]1c1cccs1

conformer  shape                                  ΔE (kJ/mol)
1          C1-S2-C4-C5 67°; C8-C10-C11-C12 -142°  0.0
2          C1-S2-C4-C5 172°; C8-C10-C11-C12 34°   5.8
3          C1-S2-C4-C5 61°; C8-C10-C11-C12 35°    6.7

N#C[C@@H]1CC[C@@H](Cl)NC1

conformer  shape                                      ΔE (kJ/mol)
1          C2 on C3 axial; Cl7 on C6 axial            0.0
2          C2 on C3 axial; Cl7 on C6 axial            17.4
3          C2 on C3 equatorial; Cl7 on C6 equatorial  18.7
4          C2 on C3 equatorial; Cl7 on C6 equatorial  23.0